Conformers of C=C/C=C/OCC(C)C (calculated, gas phase, atoms numbered as in the SMILES, hydrogens last, from a machine-learned potential, ±0.1 kcal/mol)

conformer: shape | energy above the lowest (kcal/mol)
- 1: C1-C2-C3-C4 -180°; C3-C4-O5-C6 0°; C4-O5-C6-C7 179°; O5-C6-C7-C8 175° | 0.00
- 2: C1-C2-C3-C4 -180°; C3-C4-O5-C6 0°; C4-O5-C6-C7 81°; O5-C6-C7-C8 59° | 1.06
- 3: C1-C2-C3-C4 -180°; C3-C4-O5-C6 162°; C4-O5-C6-C7 -76°; O5-C6-C7-C8 179° | 1.75
- 4: C1-C2-C3-C4 180°; C3-C4-O5-C6 -172°; C4-O5-C6-C7 -176°; O5-C6-C7-C8 -175° | 1.83
- 5: C1-C2-C3-C4 180°; C3-C4-O5-C6 -172°; C4-O5-C6-C7 -178°; O5-C6-C7-C8 -61° | 1.86